Computed geometry (gas phase, Å, at the energy minimum):

**CC(=O)CC(=O)/C=C\[C@@H](C)O, C8H12O3**

Rotational constants (GHz): 2.626, 0.509, 0.472

23
CC(=O)CC(=O)/C=C\[C@@H](C)O C8H12O3
C 0.137 0.349 0.943
H -2.249 -0.773 1.427
O -0.752 -2.686 2.131
C -1.147 -2.547 0.997
H 1.480 1.855 1.444
H -2.541 -1.424 -0.223
H -0.354 -4.400 0.292
O -0.558 -0.291 -1.240
C -0.717 -0.354 -0.031
C -0.994 -3.599 -0.064
H -1.978 -3.997 -0.313
H -0.032 2.221 -1.100
H -0.589 -3.155 -0.974
H 1.187 0.532 -1.797
C 1.664 3.436 -0.602
C 0.982 2.091 -0.707
H 0.120 -0.039 1.954
H 1.133 4.085 0.093
H 2.686 3.304 -0.247
C 0.886 1.421 0.646
O 1.740 1.300 -1.606
H 1.697 3.914 -1.577
C -1.802 -1.242 0.553

**CC(=O)CC(=O)/C=C/[C@@H](O)C(C)=O, C9H12O4**

Rotational constants (GHz): 1.166, 0.488, 0.386

25
CC(=O)CC(=O)/C=C/[C@@H](O)C(C)=O C9H12O4
H -3.642 0.556 0.814
H 0.232 1.458 -3.568
H -2.937 -0.714 1.864
C -1.599 0.870 1.343
C -2.976 0.353 1.646
O -0.538 -1.947 2.578
H 2.083 -2.149 -2.255
O 2.423 -1.846 -1.400
C 0.604 1.260 -2.569
H 1.364 1.993 -2.297
C 0.787 -1.254 0.775
H -0.860 0.390 3.307
C -0.090 -1.018 1.936
H 0.943 0.754 0.158
O 0.995 -0.955 -3.375
H 1.040 -2.286 0.575
H 2.869 0.153 -1.273
C 1.206 -0.278 -0.036
C 2.002 -0.524 -1.283
H 0.346 1.099 2.196
H -3.349 0.848 2.543
O -1.363 1.593 0.398
C 1.165 -0.127 -2.509
C -0.493 0.414 2.283
H -0.210 1.358 -1.849

**CC(=O)CC(=O)/C=C/[C@@H](O)CCO, C9H14O4**

Rotational constants (GHz): 1.779, 0.292, 0.282

27
CC(=O)CC(=O)/C=C/[C@@H](O)CCO C9H14O4
C 1.120 2.126 -2.404
C -1.170 -0.665 0.790
H 2.569 0.840 -3.329
H 3.569 0.384 -1.243
H -0.125 -1.400 2.485
H 1.683 3.033 -2.625
C -1.727 -3.611 2.010
C -0.353 0.535 0.489
H -1.415 -0.263 2.872
H 1.501 0.020 -2.175
H -1.616 -3.565 0.927
O -1.816 -1.250 -0.056
H -1.084 0.698 -1.453
H 0.406 1.971 -3.215
O 3.013 1.160 -1.327
C 2.059 0.939 -2.369
C -2.112 -2.252 2.522
H -2.489 -4.336 2.280
H 0.272 0.950 1.269
C 0.353 2.350 -1.095
H 2.015 2.320 -0.125
C -0.419 1.124 -0.707
H -0.766 -3.907 2.433
H -0.374 3.147 -1.274
O 1.192 2.818 -0.061
O -3.133 -2.052 3.138
C -1.152 -1.112 2.241

**CC(=O)CC(=O)/C=C\[C@@H](O)CCO, C9H14O4**

Rotational constants (GHz): 2.214, 0.300, 0.284

27
CC(=O)CC(=O)/C=C\[C@@H](O)CCO C9H14O4
O 1.049 -1.383 0.995
C -1.027 0.987 -0.052
O -0.642 0.813 1.094
H -2.081 2.756 0.464
C 2.859 -1.270 -0.551
C 3.906 -1.364 0.548
C -4.180 1.139 0.799
H 0.349 -0.836 1.376
C -0.574 0.176 -1.197
C 1.570 -0.618 -0.089
H -4.556 2.105 1.140
H 3.258 -0.683 -1.382
C -2.072 2.043 -0.357
H 0.799 -1.088 -2.114
H -1.856 2.529 -1.305
H 4.868 -1.639 0.119
H 4.026 -0.381 1.021
C -3.422 1.338 -0.482
H 2.676 -2.226 1.743
H 2.643 -2.274 -0.925
O 3.603 -2.351 1.512
O -3.814 0.944 -1.555
C 0.566 -0.530 -1.213
H 1.790 0.396 0.266
H -1.214 0.194 -2.071
H -3.513 0.763 1.574
H -5.011 0.459 0.642

**CC(=O)CC(=O)/C=C/[C@@H](O)CCl, C8H11ClO3**

Rotational constants (GHz): 1.099, 0.496, 0.410

23
CC(=O)CC(=O)/C=C/[C@@H](O)CCl C8H11ClO3
H -0.947 0.019 2.933
Cl 1.058 -1.184 2.708
C -0.421 -1.117 -0.800
H -1.292 1.446 -1.466
H -0.097 -3.013 1.353
C -0.720 -1.032 2.778
C 0.023 -0.228 -1.889
C 0.679 1.941 -0.816
H -0.218 -2.169 -0.951
H -1.165 0.384 0.474
H 2.454 1.216 -1.772
H -1.054 -1.623 3.624
C -0.980 -0.675 0.330
H 2.116 2.915 -2.036
H -2.429 -1.499 1.632
C 2.094 2.122 -1.287
H -0.118 1.670 -2.794
H 2.731 2.395 -0.452
C -0.272 1.265 -1.796
O -1.053 -2.912 1.289
O 0.301 2.302 0.276
O 0.654 -0.670 -2.830
C -1.345 -1.554 1.490

**CC(=O)CC(=O)/C=C\[C@@H](O)CCl, C8H11ClO3**

Rotational constants (GHz): 1.643, 0.337, 0.304

23
CC(=O)CC(=O)/C=C\[C@@H](O)CCl C8H11ClO3
C 1.235 1.106 1.581
C -1.158 -1.122 -2.370
H 0.130 3.638 2.402
C 0.668 0.381 0.372
Cl -1.096 -0.909 -4.145
H 1.779 1.977 1.225
O 0.482 -2.907 -2.464
C 0.063 1.514 2.466
H 0.206 -1.353 1.619
C 0.284 -1.029 0.589
H 0.442 -2.788 -3.418
H -1.487 2.963 2.715
H -0.761 2.911 1.079
H 0.946 -0.917 -2.091
H 1.879 0.443 2.155
C -0.569 2.840 2.150
H -0.160 -2.937 -0.145
O 0.518 0.959 -0.689
H -1.960 -1.825 -2.164
H -1.364 -0.150 -1.934
C 0.087 -1.912 -0.399
C 0.176 -1.659 -1.872
O -0.342 0.777 3.336